Effects of one substituent (calculated, gas phase, 298.15 K, machine-learned potential, ±0.5 kcal/mol):

**Bond dissociation enthalpy**

substituent: molecule; product; bond dissociation enthalpy (kcal/mol)
chloro: CC(=O)NCNC(=O)OCCl; CC(=O)NC[NH] + O=[C]OCCl; 105.8
cyclopropyl: CC(=O)NCNC(=O)OCC1CC1; CC(=O)NC[NH] + O=[C]OCC1CC1; 103.9
tert-butyl: CC(=O)NCNC(=O)OCC(C)(C)C; CC(=O)NC[NH] + CC(C)(C)CO[C]=O; 104.0
cyano: CC(=O)NCNC(=O)OCC#N; CC(=O)NC[NH] + N#CCO[C]=O; 107.0
dimethylamino: CC(=O)NCNC(=O)OCN(C)C; CC(=O)NC[NH] + CN(C)CO[C]=O; 101.9
acetamido: CC(=O)NCNC(=O)OCNC(C)=O; CC(=O)NC[NH] + CC(=O)NCO[C]=O; 105.0
isopropyl: CC(=O)NCNC(=O)OCC(C)C; CC(=O)NC[NH] + CC(C)CO[C]=O; 103.9
methyl: CCOC(=O)NCNC(C)=O; CCO[C]=O + CC(=O)NC[NH]; 103.9
methylthio: CSCOC(=O)NCNC(C)=O; CSCO[C]=O + CC(=O)NC[NH]; 103.7
amino: CC(=O)NCNC(=O)OCN; CC(=O)NC[NH] + NCO[C]=O; 102.9
mercapto: CC(=O)NCNC(=O)OCS; CC(=O)NC[NH] + O=[C]OCS; 105.2
fluoro: CC(=O)NCNC(=O)OCF; CC(=O)NC[NH] + O=[C]OCF; 105.3

**Deprotonation enthalpy**

substituent: molecule; product; deprotonation enthalpy (kcal/mol)
vinyl: C=CCOC(=O)C(O)CO; C=CCOC(=O)C([O-])CO; 357.7
acetamido: CC(=O)NCOC(=O)C(O)CO; CC(=O)NCOC(=O)C([O-])CO; 354.7
hydroxy: O=C(OCO)C(O)CO; O=C(OCO)C([O-])CO; 354.7
fluoro: O=C(OCF)C(O)CO; O=C(OCF)C([O-])CO; 354.5
carboxy: O=C(O)COC(=O)C(O)CO; O=C(O)COC(=O)C([O-])CO; 350.4
cyano: N#CCOC(=O)C(O)CO; N#CCOC(=O)C([O-])CO; 351.2
methoxycarbonyl: COC(=O)COC(=O)C(O)CO; COC(=O)COC(=O)C([O-])CO; 356.9
acetoxy: CC(=O)OCOC(=O)C(O)CO; CC(=O)OCOC(=O)C([O-])CO; 355.4
tert-butyl: CC(C)(C)COC(=O)C(O)CO; CC(C)(C)COC(=O)C([O-])CO; 357.2
ethynyl: C#CCOC(=O)C(O)CO; C#CCOC(=O)C([O-])CO; 356.7
H: COC(=O)C(O)CO; COC(=O)C([O-])CO; 359.5
methylthio: CSCOC(=O)C(O)CO; CSCOC(=O)C([O-])CO; 353.6

carbamoyl: C=CCNC(=O)NCC(N)=O; C=CCNC(=O)N[CH-]C(N)=O; 360.5
methoxycarbonyl: C=CCNC(=O)NCC(=O)OC; C=CCNC(=O)N[CH-]C(=O)OC; 355.2
acetyl: C=CCNC(=O)NCC(C)=O; C=CCNC(=O)N[CH-]C(C)=O; 348.0
cyano: C=CCNC(=O)NCC#N; C=CCNC(=O)N[CH-]C#N; 354.5
formyl: C=CCNC(=O)NCC=O; C=CCNC(=O)N[CH-]C=O; 352.6
methylsulfonyl: C=CCNC(=O)NCS(C)(=O)=O; C=CCNC(=O)N[CH-]S(C)(=O)=O; 353.9
carboxy: C=CCNC(=O)NCC(=O)O; C=CCNC(=O)N[CH-]C(=O)O; 353.6
nitro: C=CCNC(=O)NC[N+](=O)[O-]; C=CCNC(=O)N[CH-][N+](=O)[O-]; 343.1